Calculated enthalpies of isomers (isolated molecules, 298.15 K):

C10H8O2S (±0.02 eV)

isomer	relative enthalpy (eV)
Oc1ccc(Oc2ccccc2)s1	0.000
C#C/C(O)=C/C(=O)Cc1cccs1	1.132
C#CCOC(=O)/C=C/c1cccs1	1.227

C14H16O (±0.011 eV)

isomer	relative enthalpy (eV)
C=C/C(=C/c1ccc(OC)cc1)C1CC1	0.000
C=C/C(=C\c1ccc(OC)cc1)C1CC1	0.015

C7H11ClO (±0.008 eV)

isomer	relative enthalpy (eV)
ClCCO/C=C/C1CC1	0.000
ClCCO/C=C\C1CC1	0.004

C10H10N2O (±0.01 eV)

isomer	relative enthalpy (eV)
Nc1ccc(/C=C/C=N/C=O)cc1	0.000
Nc1ccc(/C=C/C=N\C=O)cc1	0.075
Nc1ccc(/C=C\C=N\C=O)cc1	0.141
Nc1ccc(/C=C\C=N/C=O)cc1	0.237